# Reaction energies (computed, gas phase, 298.15 K, machine-learned potential, ±3 kJ/mol)

reaction: type; ΔH (kJ/mol); Gibbs energy of reaction (kJ/mol); log10 K
C#CCCC#CN(C)C + [H][H] (hydrogen) = C=CCCC#CN(C)C: hydrogenation of the C#C bond to C=C; -166.6; -128.4; 22.5
C#CCCC#CN(C)C + ClCl (chlorine) = C#CC(Cl)CC#CN(C)C + Cl (hydrogen chloride): chlorination of a saturated carbon; -111.2; -107.6; 18.9
C#CCCC#CN(C)C + [H][H] (hydrogen) = C#CCCC=CN(C)C: hydrogenation of the C#C bond to C=C; -190.5; -149.7; 26.2
C#CCCC#CN(C)C + C (methane) = C#CC (propyne) + CCC#CN(C)C: exchange of groups with methane; 9.9; 5.0; -0.9
C#CCCC#CN(C)C + C (methane) = C#CCCC + C#CN(C)C (dimethylaminoacetylene): exchange of groups with methane; 22.4; 16.9; -3.0
C#CCCC#CN(C)C + ClCl (chlorine) = C#CCC(Cl)C#CN(C)C + Cl (hydrogen chloride): chlorination of a saturated carbon; -116.0; -112.9; 19.8